**Effects of one substituent, calculated (isolated molecules, 298.15 K, ±0.5 kcal/mol)**

**Bond dissociation enthalpy**

substituent,molecule,product,bond dissociation enthalpy (kcal/mol)
H,C=CCCCCN,C=CCCCC[NH] + [H],99.2
trimethylsilyl,C=CCCC(CN)[Si](C)(C)C,C=CCCC(C[NH])[Si](C)(C)C + [H],99.2
aminomethyl,C=CCCC(CN)CN,C=CCCC(C[NH])CN + [H],100.0
trifluoromethyl,C=CCCC(CN)C(F)(F)F,C=CCCC(C[NH])C(F)(F)F + [H],100.3
vinyl,C=CCCC(C=C)CN,C=CCCC(C=C)C[NH] + [H],100.6
fluoro,C=CCCC(F)CN,C=CCCC(F)C[NH] + [H],101.0

substituent,molecule,product,bond dissociation enthalpy (kcal/mol)
formyl,CCC(=O)NCC=O,CCC([NH])=O + [CH2]C=O,89.2
carboxy,CCC(=O)NCC(=O)O,CCC([NH])=O + [CH2]C(=O)O,91.6
methoxycarbonyl,CCC(=O)NCC(=O)OC,CCC([NH])=O + [CH2]C(=O)OC,91.9
H,CCC(=O)NC,CCC([NH])=O + [CH3],93.9
methoxy,CCC(=O)NCOC,CCC([NH])=O + [CH2]OC,95.8
trifluoromethyl,CCC(=O)NCC(F)(F)F,CCC([NH])=O + [CH2]C(F)(F)F,96.6
nitro,CCC(=O)NC[N+](=O)[O-],CCC([NH])=O + [CH2][N+](=O)[O-],96.9
acetoxy,CCC(=O)NCOC(C)=O,CCC([NH])=O + [CH2]OC(C)=O,99.0

**Proton affinity**

substituent,molecule,product,proton affinity (kcal/mol)
trifluoromethoxy,N#CCC(C#N)OC(F)(F)F,N#CCC(C#[NH+])OC(F)(F)F,174.8
hydroxy,N#CCC(O)C#N,N#CCC(O)C#[NH+],179.1
H,N#CCCC#N,N#CCCC#[NH+],181.5
4-(trifluoromethyl)phenyl,N#CCC(C#N)c1ccc(C(F)(F)F)cc1,N#CCC(C#[NH+])c1ccc(C(F)(F)F)cc1,182.7
amino,N#CCC(N)C#N,N#CCC(N)C#[NH+],183.3
methyl,CC(C#N)CC#N,CC(C#[NH+])CC#N,184.2
isopropenyl,C=C(C)C(C#N)CC#N,C=C(C)C(C#[NH+])CC#N,185.7
2-furyl,N#CCC(C#N)c1ccco1,N#CCC(C#[NH+])c1ccco1,186.3